## Proton affinity by substituent (calculated, gas phase, 298.15 K, machine-learned potential, ±0.4 kcal/mol)

| substituent | molecule | product | proton affinity (kcal/mol) |
| --- | --- | --- | --- |
| H | C=CCCCN | C=CCCC[NH3+] | 224.6 |
| hydroxy | C=CCC(O)CN | C=CCC(O)C[NH3+] | 225.0 |
| methyl | C=CCC(C)CN | C=CCC(C)C[NH3+] | 225.4 |
| isopropenyl | C=CCC(CN)C(=C)C | C=CCC(C[NH3+])C(=C)C | 225.5 |
| methoxy | C=CCC(CN)OC | C=CCC(C[NH3+])OC | 228.7 |
| acetamido | C=CCC(CN)NC(C)=O | C=CCC(C[NH3+])NC(C)=O | 234.2 |